Enthalpies of isomers (calculated, isolated molecules, 298.15 K):

C3H7N5O3S (±0.5 kcal/mol):

{"isomer": "Nc1nc(S(N)(=O)=O)nn1CO", "relative_enthalpy_kcal_per_mol": 0.0}
{"isomer": "NCn1c(O)nnc1S(N)(=O)=O", "relative_enthalpy_kcal_per_mol": 4.8}
{"isomer": "NS(=O)(=O)c1nnn(CCO)n1", "relative_enthalpy_kcal_per_mol": 31.4}

C6H9ClO2S (±0.2 kcal/mol):

{"isomer": "CS/C=C/C(=O)OCCCl", "relative_enthalpy_kcal_per_mol": 0.0}
{"isomer": "CS/C=C\\C(=O)OCCCl", "relative_enthalpy_kcal_per_mol": 0.1}

C10H19N7 (±0.3 kcal/mol):

{"isomer": "C1CC[C@]2(CNc3nnn[nH]3)CNCN[C@H]2C1", "relative_enthalpy_kcal_per_mol": 0.0}
{"isomer": "C1CC[C@]2(CNc3nnn[nH]3)CNCN[C@@H]2C1", "relative_enthalpy_kcal_per_mol": 1.9}

C13H17NO4S (±0.3 kcal/mol):

{"isomer": "Cc1cccc(NS(=O)(=O)[C@H]2C[C@@H]3COC[C@@H]3O2)c1", "relative_enthalpy_kcal_per_mol": 0.0}
{"isomer": "Cc1cccc(NS(=O)(=O)[C@H]2C[C@H]3COC[C@H]3O2)c1", "relative_enthalpy_kcal_per_mol": 3.6}
{"isomer": "Cc1cccc(NS(=O)(=O)[C@H]2C[C@H]3COC[C@@H]3O2)c1", "relative_enthalpy_kcal_per_mol": 16.5}
{"isomer": "Cc1cccc(NS(=O)(=O)[C@H]2C[C@@H]3COC[C@H]3O2)c1", "relative_enthalpy_kcal_per_mol": 17.1}